Relaxed molecules: computed positions (Å); atoms in the order of the SMILES, hydrogens last

# CC(C)C/C=C/CC=[N+]=[N-]

atom x y z
C1 1.653 2.927 0.833
C2 0.648 1.950 0.236
C3 -0.503 1.704 1.203
C4 1.345 0.638 -0.143
C5 0.469 -0.296 -0.914
C6 0.109 -1.515 -0.512
C7 -0.790 -2.427 -1.297
C8 -2.067 -2.731 -0.564
N9 -2.331 -3.943 -0.192
N10 -2.545 -5.020 0.121
H11 2.460 3.144 0.132
H12 2.098 2.509 1.738
H13 1.174 3.869 1.102
H14 0.243 2.390 -0.681
H15 -0.125 1.283 2.137
H16 -1.019 2.634 1.439
H17 -1.228 1.005 0.790
H18 1.699 0.146 0.768
H19 2.230 0.876 -0.740
H20 0.100 0.066 -1.871
H21 0.455 -1.888 0.447
H22 -1.010 -1.969 -2.263
H23 -0.282 -3.371 -1.501
H24 -2.780 -1.982 -0.263

Double bonds: C5=C6, C8=N9, N9=N10

Angles: C1–C2–C3 111°, C1–C2–C4 110°, C3–C2–C4 111°, C2–C4–C5 113°, C4–C5–C6 125°, C5–C6–C7 124°, C6–C7–C8 112°, C7–C8–N9 120°, C8–N9–N10 179°

# C=C/C=C(\C(=O)Br)c1ccc(Cl)cc1

atom x y z
C1 -3.040 -2.257 1.685
C2 -2.307 -1.137 1.752
C3 -1.300 -0.835 0.754
C4 -0.472 0.231 0.718
C5 -0.570 1.255 1.790
O6 -1.549 1.753 2.235
Br7 1.185 1.717 2.546
C8 0.545 0.407 -0.335
C9 1.283 -0.679 -0.810
C10 2.207 -0.520 -1.833
C11 2.396 0.740 -2.385
Cl12 3.540 0.944 -3.664
C13 1.684 1.839 -1.922
C14 0.765 1.667 -0.897
H15 -3.787 -2.483 2.429
H16 -2.905 -2.967 0.881
H17 -2.465 -0.434 2.558
H18 -1.192 -1.564 -0.042
H19 1.150 -1.653 -0.360
H20 2.783 -1.359 -2.195
H21 1.846 2.812 -2.363
H22 0.205 2.521 -0.541

Double bonds: C1=C2, C3=C4, C5=O6
Aromatic bonds: C8:C9, C8:C14, C9:C10, C10:C11, C11:C13, C13:C14

Angles: C1–C2–C3 121°, C2–C3–C4 128°, C3–C4–C5 119°, C3–C4–C8 122°, C5–C4–C8 119°, C4–C5–O6 128°, C4–C5–Br7 112°, O6–C5–Br7 120°, C4–C8–C9 121°, C4–C8–C14 120°, C9–C8–C14 119°, C8–C9–C10 121°, C9–C10–C11 119°, C10–C11–Cl12 119°, C10–C11–C13 121°, Cl12–C11–C13 120°, C11–C13–C14 119°, C8–C14–C13 121°